Calculated vibrations of CCOc1cc(CO)ccc1Br, C9H11BrO2 (isolated molecules, harmonic):

Frequencies (harmonic, cm-1): 33, 65, 86, 109, 112, 160, 199, 247, 256, 271, 297, 333, 368, 428, 472, 501, 583, 613, 673, 725, 750, 825, 836, 879, 915, 957, 977, 1019, 1056, 1068, 1092, 1144, 1159, 1188, 1202, 1209, 1285, 1310, 1312, 1317, 1378, 1403, 1422, 1434, 1456, 1493, 1509, 1513, 1521, 1533, 1629, 1640, 3019, 3028, 3055, 3064, 3093, 3136, 3143, 3184, 3210, 3215, 3837
Zero-point energy: 484 kJ/mol
Entropy at 298.15 K (vibrations below 60 cm^-1 counted as 60): 471.7 J/(mol K)
Rotational constants (GHz): 0.853, 0.440, 0.296